Conformers, computed (isolated molecules, atoms numbered as in the SMILES, hydrogens last, from a machine-learned potential, ±0.1 kcal/mol)

**CC(C)(C)C/C=N/CF**

| conformer | shape | energy above the lowest (kcal/mol) |
| --- | --- | --- |
| 1 | C1-C2-C5-C6 64°; C2-C5-C6-N7 117°; C6-N7-C8-F9 1° | 0.00 |
| 2 | C1-C2-C5-C6 179°; C2-C5-C6-N7 1°; C6-N7-C8-F9 0° | 1.30 |
| 3 | C1-C2-C5-C6 179°; C2-C5-C6-N7 111°; C6-N7-C8-F9 179° | 3.92 |
| 4 | C1-C2-C5-C6 -61°; C2-C5-C6-N7 -1°; C6-N7-C8-F9 -178° | 4.94 |

**CC(C)(C)C/C=N\CF**

| conformer | shape | energy above the lowest (kcal/mol) |
| --- | --- | --- |
| 1 | C1-C2-C5-C6 -59°; C2-C5-C6-N7 -102°; C6-N7-C8-F9 -1° | 0.00 |
| 2 | C1-C2-C5-C6 64°; C2-C5-C6-N7 -110°; C6-N7-C8-F9 -179° | 0.45 |
| 3 | C1-C2-C5-C6 0°; C2-C5-C6-N7 -104°; C6-N7-C8-F9 177° | 5.17 |

**CC(C)(C)C/C=N/CN**

| conformer | shape | energy above the lowest (kcal/mol) |
| --- | --- | --- |
| 1 | C1-C2-C5-C6 61°; C2-C5-C6-N7 -113°; C6-N7-C8-N9 -123°; N7-C8-N9-H24 60° | 0.00 |
| 2 | C1-C2-C5-C6 178°; C2-C5-C6-N7 110°; C6-N7-C8-N9 -124°; N7-C8-N9-H24 -56° | 0.01 |
| 3 | C1-C2-C5-C6 61°; C2-C5-C6-N7 110°; C6-N7-C8-N9 118°; N7-C8-N9-H24 55° | 2.10 |
| 4 | C1-C2-C5-C6 -59°; C2-C5-C6-N7 114°; C6-N7-C8-N9 -120°; N7-C8-N9-H24 -172° | 2.39 |
| 5 | C1-C2-C5-C6 180°; C2-C5-C6-N7 0°; C6-N7-C8-N9 -178°; N7-C8-N9-H24 -58° | 2.81 |

**CC(C)(C)C/C=N\CN**

| conformer | shape | energy above the lowest (kcal/mol) |
| --- | --- | --- |
| 1 | C1-C2-C5-C6 58°; C2-C5-C6-N7 112°; C6-N7-C8-N9 -179°; N7-C8-N9-H24 59° | 0.00 |
| 2 | C1-C2-C5-C6 177°; C2-C5-C6-N7 100°; C6-N7-C8-N9 146°; N7-C8-N9-H24 53° | 0.10 |
| 3 | C1-C2-C5-C6 61°; C2-C5-C6-N7 -179°; C6-N7-C8-N9 178°; N7-C8-N9-H24 -59° | 0.14 |
| 4 | C1-C2-C5-C6 65°; C2-C5-C6-N7 -103°; C6-N7-C8-N9 135°; N7-C8-N9-H24 -65° | 0.19 |
| 5 | C1-C2-C5-C6 -177°; C2-C5-C6-N7 -103°; C6-N7-C8-N9 132°; N7-C8-N9-H24 51° | 0.21 |

**CC(C)(C)C/C=N\CO**

| conformer | shape | energy above the lowest (kcal/mol) |
| --- | --- | --- |
| 1 | C1-C2-C5-C6 -65°; C2-C5-C6-N7 109°; C6-N7-C8-O9 -169°; N7-C8-O9-H24 -25° | 0.00 |
| 2 | C1-C2-C5-C6 63°; C2-C5-C6-N7 125°; C6-N7-C8-O9 -72°; N7-C8-O9-H24 -58° | 1.65 |

**CC(C)(C)C/C=N/CS**

| conformer | shape | energy above the lowest (kcal/mol) |
| --- | --- | --- |
| 1 | C1-C2-C5-C6 61°; C2-C5-C6-N7 108°; C6-N7-C8-S9 108°; N7-C8-S9-H24 57° | 0.00 |
| 2 | C1-C2-C5-C6 -66°; C2-C5-C6-N7 103°; C6-N7-C8-S9 107°; N7-C8-S9-H24 59° | 0.02 |
| 3 | C1-C2-C5-C6 -58°; C2-C5-C6-N7 116°; C6-N7-C8-S9 -111°; N7-C8-S9-H24 -58° | 0.44 |
| 4 | C1-C2-C5-C6 -178°; C2-C5-C6-N7 113°; C6-N7-C8-S9 114°; N7-C8-S9-H24 -68° | 0.54 |
| 5 | C1-C2-C5-C6 56°; C2-C5-C6-N7 105°; C6-N7-C8-S9 -117°; N7-C8-S9-H24 69° | 0.79 |